**Computed acidities (isolated molecules, 298.15 K, ±0.6 kcal/mol)**

CS(=O)(=O)CC(=O)NCCN:

ion formed	atom	deprotonation enthalpy (kcal/mol)
CS(=O)(=O)[CH-]C(=O)NCCN	C	342.7
CS(=O)(=O)CC(=O)[N-]CCN	N	344.2
[CH2-]S(=O)(=O)CC(=O)NCCN	C	357.9

CN(C)c1ccc2ccc(N)cc2n1:

ion formed	atom	deprotonation enthalpy (kcal/mol)
CN(C)c1ccc2ccc([NH-])cc2n1	N	359.2